Electron affinities of radicals (calculated, gas phase, 298.15 K, ±1.8 kJ/mol)

radical            anion               electron affinity (kJ/mol)
[O]C(O)CCF         [O-]C(O)CCF         257
[O]C(O)COc1ccccc1  [O-]C(O)COc1ccccc1  263
[O]C(O)Cc1ccccc1   [O-]C(O)Cc1ccccc1   255
[O]C([SiH3])CBr    [O-]C([SiH3])CBr    231
[O]C([SiH3])CCl    [O-]C([SiH3])CCl    225
[O]B(O)CC(O)CO     [O-]B(O)CC(O)CO     364
[O]CC(O)CC1CO1     [O-]CC(O)CC1CO1     248
[O]C(CO)CC1CO1     [O-]C(CO)CC1CO1     259
[O]CC(O)CCl        [O-]CC(O)CCl        264
[O]C(CO)CCl        [O-]C(CO)CCl        284
[O]CC(O)CF         [O-]CC(O)CF         256
[O]C(CO)CF         [O-]C(CO)CF         270
[O]CC(O)Cc1ccccc1  [O-]CC(O)Cc1ccccc1  247
[O]C(CO)Cc1ccccc1  [O-]C(CO)Cc1ccccc1  263